# Computed heats of reaction (gas phase, 298.15 K, from a machine-learned potential, ±0.9 kcal/mol)

reaction                                                                type                               heat of reaction (kcal/mol)  Gibbs energy of reaction (kcal/mol)
COC(=O)N1CCN(Cc2ccccc2)CC1 + O -> CO + O=C(O)N1CCN(Cc2ccccc2)CC1        hydrolysis of the C(=O)-O bond     4.0                          2.7
COC(=O)N1CCN(Cc2ccccc2)CC1 + ClCl -> COC(=O)N1CCN(Cc2ccccc2Cl)CC1 + Cl  chlorination of the aromatic ring  -28.9                        -28.0